Bond lengths and angles (computed, isolated molecules, atoms numbered as in the SMILES, hydrogens last)

CC(=O)NC[C@@H](Br)[N+](=O)[O-]:

bond    length (Å)
C1-C2   1.505
C2=O3   1.218
C2-N4   1.365
N4-C5   1.442
C5-C6   1.514
C6-Br7  1.922
C6-N8   1.506
N8=O9   1.217
N8-O10  1.221

angle      value (degrees)
C1-C2-O3   122.8
C1-C2-N4   116.1
O3-C2-N4   121.1
C2-N4-C5   120.2
N4-C5-C6   110.8
C5-C6-Br7  110.9
C5-C6-N8   110.5
Br7-C6-N8  107.6
C6-N8-O9   116.6
C6-N8-O10  117.5
O9-N8-O10  125.9

CP(C)c1cccc(CCCO)c1:

bond     length (Å)
C1-P2    1.839
P2-C3    1.839
P2-C4    1.832
C4:C5    1.399
C5:C6    1.388
C6:C7    1.394
C7:C8    1.392
C8-C9    1.504
C9-C10   1.532
C10-C11  1.512
C11-O12  1.425
C8:C13   1.398
C13:C4   1.394

angle       value (degrees)
C1-P2-C3    98.9
C1-P2-C4    100.7
C3-P2-C4    100.5
P2-C4-C5    123.6
P2-C4-C13   117.8
C5-C4-C13   118.6
C4-C5-C6    120.3
C5-C6-C7    120.2
C6-C7-C8    120.6
C7-C8-C9    121.2
C7-C8-C13   118.4
C9-C8-C13   120.3
C8-C9-C10   112.3
C9-C10-C11  113.1